## Computed bonds broken and formed (gas phase, 298.15 K, bond dissociation enthalpies in kJ/mol, from a machine-learned potential, ±2 kJ/mol)

NCCC#CCC=O + F -> O=CCF + C#CCCN: ΔH 73 kJ/mol
  broken: C-C in NCCC#CCC=O 487, F-H in F 570
  formed: C-F in O=CCF 428, C-H in C#CCCN 556